Bond strengths, calculated (isolated molecules, 298.15 K, machine-learned potential, ±0.02 eV)

O=[N+]([O-])c1ccnc(-c2ccccc2)c1

| bond | radicals formed | bond dissociation enthalpy (eV) |
| --- | --- | --- |
| C-N | O=[N+][O-] + [c]1ccnc(-c2ccccc2)c1 | 3.072 |
| C-H | O=[N+]([O-])c1c[c]nc(-c2ccccc2)c1 + [H] | 4.679 |
| C-H | O=[N+]([O-])c1ccnc(-c2[c]cccc2)c1 + [H] | 4.842 |
| C-H | O=[N+]([O-])c1ccnc(-c2c[c]ccc2)c1 + [H] | 4.892 |
| C-H | O=[N+]([O-])c1ccnc(-c2cc[c]cc2)c1 + [H] | 4.902 |
| C-H | O=[N+]([O-])c1[c]c(-c2ccccc2)ncc1 + [H] | 4.966 |
| C-C | O=[N+]([O-])c1c[c]ncc1 + [c]1ccccc1 | 5.012 |
| C-H | O=[N+]([O-])c1[c]cnc(-c2ccccc2)c1 + [H] | 5.062 |

NC(=O)c1c[nH]c(O)n1

| bond | radicals formed | bond dissociation enthalpy (eV) |
| --- | --- | --- |
| O-H | NC(=O)c1c[nH]c([O])n1 + [H] | 3.403 |
| N-H | NC(=O)C1=C[N]C(O)=N1 + [H] | 3.837 |
| C-N | [NH2] + O=[C]c1c[nH]c(O)n1 | 4.435 |
| C-C | N[C]=O + Oc1n[c]c[nH]1 | 4.812 |
| N-H | [NH]C(=O)c1c[nH]c(O)n1 + [H] | 4.985 |
| C-O | NC(=O)c1c[nH][c]n1 + [OH] | 5.178 |
| C-H | NC(=O)c1[c][nH]c(O)n1 + [H] | 5.316 |

C[N+]([O-])=CS

| bond | radicals formed | bond dissociation enthalpy (eV) |
| --- | --- | --- |
| S-H | C[N+]([O-])=C[S] + [H] | 3.095 |
| C-H | [CH2][N+]([O-])=CS + [H] | 4.022 |
| C-S | [CH]=[N+](C)[O-] + [SH] | 4.126 |
| C-H | C[N+]([O-])=[C]S + [H] | 4.750 |

O=CC#CNc1cc2ncoc2c(F)c1C(F)(F)F

| bond | radicals formed | bond dissociation enthalpy (eV) |
| --- | --- | --- |
| C-H | O=[C]C#CNc1cc2ncoc2c(F)c1C(F)(F)F + [H] | 3.463 |
| N-H | O=CC#C[N]c1cc2ncoc2c(F)c1C(F)(F)F + [H] | 3.644 |
| C-N | [NH]C#CC=O + Fc1c(C(F)(F)F)[c]cc2ncoc12 | 3.676 |
| C-C | [CH]=O + [C]#CNc1cc2ncoc2c(F)c1C(F)(F)F | 4.467 |
| C-C | O=CC#CNc1[c]c(F)c2ocnc2c1 + F[C](F)F | 4.673 |
| C-N | [C]#CC=O + [NH]c1cc2ncoc2c(F)c1C(F)(F)F | 4.823 |
| C-H | O=CC#CNc1[c]c2ncoc2c(F)c1C(F)(F)F + [H] | 5.112 |
| C-F | O=CC#CNc1cc2ncoc2c(F)c1[C](F)F + [F] | 5.168 |
| C-H | O=CC#CNc1cc2n[c]oc2c(F)c1C(F)(F)F + [H] | 5.177 |
| C-F | O=CC#CNc1cc2ncoc2[c]c1C(F)(F)F + [F] | 5.247 |

CCc1cc(SC)cc(C(F)(F)F)c1

| bond | radicals formed | bond dissociation enthalpy (eV) |
| --- | --- | --- |
| C-S | CCc1cc([S])cc(C(F)(F)F)c1 + [CH3] | 2.972 |
| C-C | [CH3] + [CH2]c1cc(SC)cc(C(F)(F)F)c1 | 3.393 |
| C-S | CCc1c[c]cc(C(F)(F)F)c1 + C[S] | 3.771 |
| C-H | C[CH]c1cc(SC)cc(C(F)(F)F)c1 + [H] | 3.809 |
| C-H | [CH2]Sc1cc(CC)cc(C(F)(F)F)c1 + [H] | 4.096 |
| C-H | [CH2]Cc1cc(SC)cc(C(F)(F)F)c1 + [H] | 4.414 |
| C-C | [CH2]C + CSc1c[c]cc(C(F)(F)F)c1 | 4.477 |
| C-C | CCc1c[c]cc(SC)c1 + F[C](F)F | 4.794 |
| C-H | CCc1[c]c(SC)cc(C(F)(F)F)c1 + [H] | 4.887 |
| C-H | CCc1cc(SC)[c]c(C(F)(F)F)c1 + [H] | 4.933 |
| C-H | CCc1[c]c(C(F)(F)F)cc(SC)c1 + [H] | 4.974 |
| C-F | CCc1cc(SC)cc([C](F)F)c1 + [F] | 5.178 |

C#CC(N)CC(C)=O

| bond | radicals formed | bond dissociation enthalpy (eV) |
| --- | --- | --- |
| C-C | C#C[CH]N + [CH2]C(C)=O | 2.919 |
| C-N | C#C[CH]CC(C)=O + [NH2] | 3.282 |
| C-H | C#C[C](N)CC(C)=O + [H] | 3.493 |
| C-C | C#CC([CH2])N + C[C]=O | 3.710 |
| C-C | C#CC(N)C[C]=O + [CH3] | 3.715 |
| C-H | C#CC(N)[CH]C(C)=O + [H] | 4.141 |
| C-H | C#CC(N)CC([CH2])=O + [H] | 4.184 |
| N-H | C#CC([NH])CC(C)=O + [H] | 4.438 |
| C-C | [C]#C + CC(=O)C[CH]N | 5.040 |
| C-H | [C]#CC(N)CC(C)=O + [H] | 5.764 |

C[Si](C)(C)C1CCC1Br

| bond | radicals formed | bond dissociation enthalpy (eV) |
| --- | --- | --- |
| C-Br | C[Si](C)(C)C1[CH]CC1 + [Br] | 3.108 |
| C-Si | C[Si](C)C + BrC1[CH]CC1 | 3.855 |
| C-Si | [CH3] + C[Si](C)C1CCC1Br | 4.020 |
| C-H | C[Si](C)(C)[C]1CCC1Br + [H] | 4.073 |
| C-H | C[Si](C)(C)C1CC[C]1Br + [H] | 4.155 |
| C-H | C[Si](C)(C)C1C[CH]C1Br + [H] | 4.264 |
| C-H | C[Si](C)(C)C1[CH]CC1Br + [H] | 4.289 |
| C-H | [CH2][Si](C)(C)C1CCC1Br + [H] | 4.386 |

COC(=O)c1ccc(N)cc1

| bond | radicals formed | bond dissociation enthalpy (eV) |
| --- | --- | --- |
| C-O | [CH3] + Nc1ccc(C([O])=O)cc1 | 3.763 |
| N-H | COC(=O)c1ccc([NH])cc1 + [H] | 3.999 |
| C-H | [CH2]OC(=O)c1ccc(N)cc1 + [H] | 4.288 |
| C-O | C[O] + Nc1ccc([C]=O)cc1 | 4.329 |
| C-N | COC(=O)c1cc[c]cc1 + [NH2] | 4.582 |
| C-C | CO[C]=O + Nc1cc[c]cc1 | 4.782 |
| C-H | COC(=O)c1c[c]c(N)cc1 + [H] | 4.921 |
| C-H | COC(=O)c1[c]cc(N)cc1 + [H] | 4.922 |